## Electron affinities of radicals, computed (gas phase, 298.15 K, ±0.5 kcal/mol)

radical,anion,electron affinity (kcal/mol)
COC(C)(CC[O])OC,COC(C)(CC[O-])OC,43.1
COC(C)(C[NH])OC,COC(C)(C[NH-])OC,21.3
COC(C)(C[O])OC,COC(C)(C[O-])OC,48.3